Computed bond strengths (isolated molecules, 298.15 K, ±2 kJ/mol)

**CC(=O)OC(=O)Cc1ccc(F)cc1**

bond: radicals formed | bond dissociation enthalpy (kJ/mol)
C-C: methyl radical, [CH3] + O=[C]OC(=O)Cc1ccc(F)cc1 | 386.1
C-O: acetyl radical, C[C]=O + [O]C(=O)Cc1ccc(F)cc1 | 380.3
C-O: CC([O])=O + O=[C]Cc1ccc(F)cc1 | 378.7
C-C: CC(=O)O[C]=O + [CH2]c1ccc(F)cc1 | 326.3
C-C: [CH2]C(=O)OC(C)=O + Fc1cc[c]cc1 | 416.0
C-F: CC(=O)OC(=O)Cc1cc[c]cc1 + fluorine atom, [F] | 529.2
C-H: [CH2]C(=O)OC(=O)Cc1ccc(F)cc1 + hydrogen atom, [H] | 413.1
C-H: CC(=O)OC(=O)[CH]c1ccc(F)cc1 + hydrogen atom, [H] | 355.5
C-H: CC(=O)OC(=O)Cc1[c]cc(F)cc1 + hydrogen atom, [H] | 473.7
C-H: CC(=O)OC(=O)Cc1c[c]c(F)cc1 + hydrogen atom, [H] | 482.7

**CC(=O)OC(=O)Cc1ccc([N+](=O)[O-])cc1**

C-C: methyl radical, [CH3] + O=[C]OC(=O)Cc1ccc([N+](=O)[O-])cc1 | 387.3
C-O: acetyl radical, C[C]=O + [O]C(=O)Cc1ccc([N+](=O)[O-])cc1 | 381.1
C-O: CC([O])=O + O=[C]Cc1ccc([N+](=O)[O-])cc1 | 377.3
C-C: CC(=O)O[C]=O + [CH2]c1ccc([N+](=O)[O-])cc1 | 319.9
C-C: [CH2]C(=O)OC(C)=O + O=[N+]([O-])c1cc[c]cc1 | 413.5
C-H: [CH2]C(=O)OC(=O)Cc1ccc([N+](=O)[O-])cc1 + hydrogen atom, [H] | 413.1
C-H: CC(=O)OC(=O)[CH]c1ccc([N+](=O)[O-])cc1 + hydrogen atom, [H] | 358.7
C-H: CC(=O)OC(=O)Cc1[c]cc([N+](=O)[O-])cc1 + hydrogen atom, [H] | 475.8
C-H: CC(=O)OC(=O)Cc1c[c]c([N+](=O)[O-])cc1 + hydrogen atom, [H] | 483.9
C-N: CC(=O)OC(=O)Cc1cc[c]cc1 + O=[N+][O-] | 306.1

**CC(=O)OC(=O)Cc1ccccc1**

C-C: methyl radical, [CH3] + O=[C]OC(=O)Cc1ccccc1 | 385.7
C-O: acetyl radical, C[C]=O + [O]C(=O)Cc1ccccc1 | 380.4
C-O: CC([O])=O + O=[C]Cc1ccccc1 | 378.9
C-C: CC(=O)O[C]=O + benzyl radical, [CH2]c1ccccc1 | 326.9
C-C: [CH2]C(=O)OC(C)=O + phenyl radical, [c]1ccccc1 | 413.6
C-H: [CH2]C(=O)OC(=O)Cc1ccccc1 + hydrogen atom, [H] | 413.1
C-H: CC(=O)OC(=O)[CH]c1ccccc1 + hydrogen atom, [H] | 356.3
C-H: CC(=O)OC(=O)Cc1[c]cccc1 + hydrogen atom, [H] | 472.5
C-H: CC(=O)OC(=O)Cc1c[c]ccc1 + hydrogen atom, [H] | 472.1
C-H: CC(=O)OC(=O)Cc1cc[c]cc1 + hydrogen atom, [H] | 472.8

**CC(=O)OC(=O)Cc1ccco1**

C-C: methyl radical, [CH3] + O=[C]OC(=O)Cc1ccco1 | 388.0
C-O: acetyl radical, C[C]=O + [O]C(=O)Cc1ccco1 | 381.9
C-O: CC([O])=O + O=[C]Cc1ccco1 | 381.9
C-C: CC(=O)O[C]=O + [CH2]c1ccco1 | 311.7
C-C: [CH2]C(=O)OC(C)=O + [c]1ccco1 | 450.5
C-H: [CH2]C(=O)OC(=O)Cc1ccco1 + hydrogen atom, [H] | 420.4
C-H: CC(=O)OC(=O)[CH]c1ccco1 + hydrogen atom, [H] | 335.9
C-H: CC(=O)OC(=O)Cc1[c]cco1 + hydrogen atom, [H] | 504.6
C-H: CC(=O)OC(=O)Cc1c[c]co1 + hydrogen atom, [H] | 502.4
C-H: CC(=O)OC(=O)Cc1cc[c]o1 + hydrogen atom, [H] | 502.5

**CC(C)CC(=O)OC(=O)CC(C)C**

C-C: methyl radical, [CH3] + C[CH]CC(=O)OC(=O)CC(C)C | 373.1
C-C: isopropyl radical, C[CH]C + [CH2]C(=O)OC(=O)CC(C)C | 353.7
C-C: [CH2]C(C)C + CC(C)CC(=O)O[C]=O | 378.6
C-O: CC(C)C[C]=O + CC(C)CC([O])=O | 376.4
C-H: [CH2]C(C)CC(=O)OC(=O)CC(C)C + hydrogen atom, [H] | 427.6
C-H: C[C](C)CC(=O)OC(=O)CC(C)C + hydrogen atom, [H] | 406.6
C-H: CC(C)[CH]C(=O)OC(=O)CC(C)C + hydrogen atom, [H] | 391.3

**CC(C)CC(=O)OC(=O)C[SiH3]**

C-C: methyl radical, [CH3] + C[CH]CC(=O)OC(=O)C[SiH3] | 370.0
C-C: isopropyl radical, C[CH]C + [CH2]C(=O)OC(=O)C[SiH3] | 357.8
C-C: [CH2]C(C)C + O=[C]OC(=O)C[SiH3] | 384.9
C-O: CC(C)C[C]=O + [O]C(=O)C[SiH3] | 376.3
C-O: CC(C)CC([O])=O + O=[C]C[SiH3] | 375.1
C-C: CC(C)CC(=O)O[C]=O + [CH2][SiH3] | 371.9
C-Si: [CH2]C(=O)OC(=O)CC(C)C + [SiH3] | 350.6
C-H: [CH2]C(C)CC(=O)OC(=O)C[SiH3] + hydrogen atom, [H] | 427.5
C-H: C[C](C)CC(=O)OC(=O)C[SiH3] + hydrogen atom, [H] | 402.3
C-H: CC(C)[CH]C(=O)OC(=O)C[SiH3] + hydrogen atom, [H] | 393.2
C-H: CC(C)CC(=O)OC(=O)[CH][SiH3] + hydrogen atom, [H] | 403.6
Si-H: CC(C)CC(=O)OC(=O)C[SiH2] + hydrogen atom, [H] | 389.2